Distorted molecules: calculated positions (Å) and forces (kcal/mol/Å, ±0.2); atoms in the order of the SMILES, hydrogens last

CN(/C=C/c1cccs1)CCC(=O)O

Energy above the relaxed shape: 41.3 kcal/mol

atom x y z Fx Fy Fz
C1 -0.580 -1.106 -1.912 25.8 1.0 -10.9
N2 0.472 -0.131 -1.591 -114.4 33.8 51.7
C3 0.111 0.656 -0.426 37.6 19.2 -46.9
C4 -1.064 0.844 0.177 -29.2 -9.9 3.2
C5 -1.413 1.898 1.179 111.5 -65.3 -96.2
C6 -2.514 1.912 1.805 -105.8 61.1 114.2
C7 -2.581 2.953 2.861 72.4 -16.7 -56.9
C8 -1.400 3.621 2.898 14.9 -36.9 -43.2
S9 -0.260 2.995 1.705 2.4 28.5 21.2
C10 1.791 -0.487 -1.588 9.8 -124.5 -37.9
C11 2.199 -1.533 -0.541 10.5 12.4 -12.7
C12 1.875 -2.959 -0.802 -24.8 -1.3 -49.0
O13 1.738 -3.445 -1.927 8.9 12.2 42.2
O14 1.688 -3.643 0.322 -13.7 -80.0 -21.4
H15 -0.217 -1.682 -2.750 -0.8 -4.7 -7.3
H16 -1.480 -0.571 -2.222 1.2 -3.1 7.3
H17 -0.756 -1.819 -1.101 -6.3 4.4 2.2
H18 0.947 1.347 -0.272 -7.6 -1.6 13.1
H19 -1.898 0.158 -0.060 11.0 11.4 3.2
H20 -3.341 1.302 1.709 -29.8 -33.1 -15.6
H21 -3.329 3.264 3.472 -57.0 7.0 33.4
H22 -1.027 4.472 3.343 2.9 37.0 33.8
H23 2.350 0.338 -1.521 53.5 70.8 12.5
H24 2.035 -0.968 -2.567 -3.7 10.7 11.4
H25 3.252 -1.513 -0.495 39.0 -2.3 -6.5
H26 1.993 -1.215 0.442 -23.6 3.1 28.6
H27 1.473 -4.620 -0.020 15.2 66.8 26.5

Bond to hydrogen, length, relaxed length, force on H away from its neighbour:
C1–H15 1.080 1.085 7.9
C1–H16 1.092 1.090 -4.6
C1–H17 1.094 1.098 -0.2
C3–H18 1.095 1.084 -5.0
C4–H19 1.106 1.081 -16.1
C6–H20 1.032 1.081 44.9
C7–H21 1.015 1.079 64.3
C8–H22 1.030 1.076 46.2
C10–H23 0.999 1.089 89.3
C10–H24 1.118 1.090 -15.4
C11–H25 1.054 1.093 38.6
C11–H26 1.053 1.090 32.2
O14–H27 1.057 0.966 -73.4

C#CC[C@H]1COC(=O)[C@H]1Br

Energy above the relaxed shape: 6.8 kcal/mol

atom x y z Fx Fy Fz
C1 -0.508 0.150 -3.318 -7.8 -4.5 -8.0
C2 0.133 0.243 -2.301 -8.4 9.7 -13.5
C3 0.861 0.456 -1.072 -1.8 -41.7 14.8
C4 -0.044 0.354 0.146 -5.1 22.5 -7.3
C5 -0.777 -0.958 0.283 -47.8 -0.8 6.5
O6 -1.235 -0.997 1.690 20.8 7.4 -33.8
C7 -0.470 -0.147 2.401 -9.2 3.5 43.4
O8 -0.651 -0.018 3.592 11.5 5.4 -26.8
C9 0.578 0.562 1.516 -27.8 -87.4 -16.4
Br10 2.199 -0.512 1.743 1.8 3.0 0.5
H11 -1.100 0.024 -4.209 8.4 1.6 10.4
H12 1.596 -0.342 -0.976 5.5 0.4 -1.2
H13 1.391 1.366 -1.052 12.6 27.9 -4.1
H14 -0.783 1.156 0.045 -3.3 -1.6 3.0
H15 -0.158 -1.806 0.098 14.2 -14.2 0.4
H16 -1.702 -1.069 -0.348 23.4 8.4 13.9
H17 0.797 1.507 1.814 12.9 60.5 18.3

Bond to hydrogen, length, relaxed length, force on H away from its neighbour:
C1–H11 1.077 1.061 -13.4
C3–H12 1.089 1.090 3.3
C3–H13 1.053 1.090 30.4
C4–H14 1.095 1.094 0.8
C5–H15 1.066 1.091 19.5
C5–H16 1.125 1.085 -27.9
C9–H17 1.015 1.083 64.5